Reaction enthalpies from bond strengths, calculated (gas phase, 298.15 K, bond dissociation enthalpies in kcal/mol, from a machine-learned potential, ±0.6 kcal/mol)

O=[N+]([O-])c1cscc1Cc1ccccc1 + hydrogen ([H][H]) -> benzene (c1ccccc1) + Cc1cscc1[N+](=O)[O-]: ΔH -7.3 kcal/mol
  broken: C-C in O=[N+]([O-])c1cscc1Cc1ccccc1 92.8, H-H in hydrogen ([H][H]) 104.1
  formed: C-H in benzene (c1ccccc1) 112.6, C-H in Cc1cscc1[N+](=O)[O-] 91.6

O=[N+]([O-])c1cscc1O + hydrogen sulfide (S) -> Oc1cscc1S + O=[NH+][O-]: ΔH 5.9 kcal/mol
  broken: C-N in O=[N+]([O-])c1cscc1O 78.7, S-H in hydrogen sulfide (S) 90.9
  formed: C-S in Oc1cscc1S 93.3, N-H in O=[NH+][O-] 70.4